# Enthalpies of isomers of C12H21NO (calculated, isolated molecules, 298.15 K, from a machine-learned potential, ±0.01 eV)

isomer: enthalpy above the lowest of these (eV)
- C[C@H]1C[C@@H]2CCCC[C@H]2[C@H](C(N)=O)C1: 0.126
- C[C@H]1C[C@H]2CCCC[C@H]2[C@@H](C(N)=O)C1: 0.000
- C[C@H]1C[C@H]2CCCC[C@H]2[C@H](C(N)=O)C1: 0.036
- C[C@H]1C[C@@H]2CCCC[C@H]2[C@@H](C(N)=O)C1: 0.185